## Conformers of CCCC(OC)(OC)B(O)O, computed (isolated molecules, atoms numbered as in the SMILES, hydrogens last, from a machine-learned potential, ±0.1 kcal/mol)

conformer: shape | energy above the lowest (kcal/mol)
1: C1-C2-C3-C4 179°; C2-C3-C4-O5 56°; C3-C4-O5-C6 58°; C3-C4-O7-C8 172°; C3-C4-B9-O10 122°; hydrogen bond O10-H···O5 2.08 Å | 0.00
2: C1-C2-C3-C4 180°; C2-C3-C4-O5 56°; C3-C4-O5-C6 56°; C3-C4-O7-C8 180°; C3-C4-B9-O10 109°; hydrogen bond O10-H···O5 2.16 Å | 0.81
3: C1-C2-C3-C4 -74°; C2-C3-C4-O5 -174°; C3-C4-O5-C6 174°; C3-C4-O7-C8 60°; C3-C4-B9-O10 121°; hydrogen bond O10-H···O7 2.08 Å | 1.68